Calculated conformers (gas phase, atoms numbered as in the SMILES, hydrogens last, ±0.4 kJ/mol)

**C=C(C)COC(=O)CS(C)(=O)=O**

conformer: shape, energy above the lowest (kJ/mol)
- 1: C1-C2-C4-O5 122°; C2-C4-O5-C6 -82°; C4-O5-C6-O7 -7°; O5-C6-C8-S9 -99°; C6-C8-S9-C10 -67°, 0.0
- 2: C1-C2-C4-O5 1°; C2-C4-O5-C6 89°; C4-O5-C6-O7 1°; O5-C6-C8-S9 110°; C6-C8-S9-C10 67°, 1.1
- 3: C1-C2-C4-O5 5°; C2-C4-O5-C6 86°; C4-O5-C6-O7 1°; O5-C6-C8-S9 106°; C6-C8-S9-C10 65°, 1.1
- 4: C1-C2-C4-O5 120°; C2-C4-O5-C6 163°; C4-O5-C6-O7 4°; O5-C6-C8-S9 101°; C6-C8-S9-C10 70°, 1.9
- 5: C1-C2-C4-O5 2°; C2-C4-O5-C6 179°; C4-O5-C6-O7 -2°; O5-C6-C8-S9 -110°; C6-C8-S9-C10 -70°, 5.1

**CCC(=O)OO**

- 1: C1-C2-C3-O4 32°; C2-C3-O5-O6 -177°; C3-O5-O6-H12 -2°; hydrogen bond O6-H···O4 1.84 Å, 0.0
- 2: C1-C2-C3-O4 -8°; C2-C3-O5-O6 179°; C3-O5-O6-H12 1°; hydrogen bond O6-H···O4 1.84 Å, 0.2
- 3: C1-C2-C3-O4 0°; C2-C3-O5-O6 0°; C3-O5-O6-H12 139°, 25.2
- 4: C1-C2-C3-O4 100°; C2-C3-O5-O6 -2°; C3-O5-O6-H12 -130°, 30.0
- 5: C1-C2-C3-O4 96°; C2-C3-O5-O6 -2°; C3-O5-O6-H12 145°, 30.6

**COC/C=C/C=C/OC(C)=O**

- 1: C1-O2-C3-C4 178°; O2-C3-C4-C5 125°; C4-C5-C6-C7 -179°; C6-C7-O8-C9 -178°; C7-O8-C9-C10 -179°, 0.0
- 2: C1-O2-C3-C4 81°; O2-C3-C4-C5 10°; C4-C5-C6-C7 179°; C6-C7-O8-C9 177°; C7-O8-C9-C10 179°, 1.6
- 3: C1-O2-C3-C4 -69°; O2-C3-C4-C5 125°; C4-C5-C6-C7 -35°; C6-C7-O8-C9 175°; C7-O8-C9-C10 180°, 10.8
- 4: C1-O2-C3-C4 -180°; O2-C3-C4-C5 0°; C4-C5-C6-C7 35°; C6-C7-O8-C9 179°; C7-O8-C9-C10 178°, 11.3
- 5: C1-O2-C3-C4 -180°; O2-C3-C4-C5 0°; C4-C5-C6-C7 -180°; C6-C7-O8-C9 -1°; C7-O8-C9-C10 180°, 12.6

**COC/C=C/C=C\OC(C)=O**

- 1: C1-O2-C3-C4 -70°; O2-C3-C4-C5 122°; C4-C5-C6-C7 179°; C6-C7-O8-C9 179°; C7-O8-C9-C10 180°, 0.0
- 2: C1-O2-C3-C4 -177°; O2-C3-C4-C5 -126°; C4-C5-C6-C7 180°; C6-C7-O8-C9 -180°; C7-O8-C9-C10 180°, 1.4
- 3: C1-O2-C3-C4 81°; O2-C3-C4-C5 10°; C4-C5-C6-C7 180°; C6-C7-O8-C9 178°; C7-O8-C9-C10 -180°, 2.8
- 4: C1-O2-C3-C4 73°; O2-C3-C4-C5 116°; C4-C5-C6-C7 -179°; C6-C7-O8-C9 179°; C7-O8-C9-C10 -180°, 6.3

**COC/C=C\C=C/OC(C)=O**

- 1: C1-O2-C3-C4 72°; O2-C3-C4-C5 -121°; C4-C5-C6-C7 -179°; C6-C7-O8-C9 179°; C7-O8-C9-C10 -179°, 0.0
- 2: C1-O2-C3-C4 -178°; O2-C3-C4-C5 -134°; C4-C5-C6-C7 -179°; C6-C7-O8-C9 -179°; C7-O8-C9-C10 180°, 1.3
- 3: C1-O2-C3-C4 70°; O2-C3-C4-C5 -129°; C4-C5-C6-C7 -179°; C6-C7-O8-C9 178°; C7-O8-C9-C10 179°, 1.9
- 4: C1-O2-C3-C4 -68°; O2-C3-C4-C5 -34°; C4-C5-C6-C7 180°; C6-C7-O8-C9 180°; C7-O8-C9-C10 -179°, 2.9
- 5: C1-O2-C3-C4 180°; O2-C3-C4-C5 0°; C4-C5-C6-C7 180°; C6-C7-O8-C9 180°; C7-O8-C9-C10 180°, 4.2

**COC/C=C\C=C\OC(C)=O**

- 1: C1-O2-C3-C4 -177°; O2-C3-C4-C5 -132°; C4-C5-C6-C7 -180°; C6-C7-O8-C9 180°; C7-O8-C9-C10 -180°, 0.0
- 2: C1-O2-C3-C4 67°; O2-C3-C4-C5 36°; C4-C5-C6-C7 -180°; C6-C7-O8-C9 178°; C7-O8-C9-C10 180°, 1.2
- 3: C1-O2-C3-C4 -79°; O2-C3-C4-C5 -130°; C4-C5-C6-C7 -180°; C6-C7-O8-C9 178°; C7-O8-C9-C10 -180°, 5.7
- 4: C1-O2-C3-C4 -179°; O2-C3-C4-C5 -150°; C4-C5-C6-C7 -33°; C6-C7-O8-C9 -178°; C7-O8-C9-C10 -178°, 7.7